Computed electron affinities of radicals (gas phase, 298.15 K, from a machine-learned potential, ±0.02 eV)

| radical | anion | electron affinity (eV) |
| --- | --- | --- |
| CCC1[CH]C(=O)N(Cl)CC1 | CCC1[CH-]C(=O)N(Cl)CC1 | 1.882 |